# Electron affinities of radicals (calculated, isolated molecules, 298.15 K, ±1.7 kJ/mol)

| radical | anion | electron affinity (kJ/mol) |
| --- | --- | --- |
| [CH2]S(=O)CP | [CH2-]S(=O)CP | 184.6 |
| CS(=O)[CH]P | CS(=O)[CH-]P | 198.6 |